Isomers (calculated, isolated molecules, 298.15 K):

C8H8N2O (±2 kJ/mol):

isomer: relative enthalpy (kJ/mol)
- O=C1C[C@H](c2ccncc2)N1: 0.0
- O=Cc1nccc(C2CC2)n1: 74.3
- CC#CC[C@](O)(C#N)CC#N: 172.9

C13H25ClS2Si (±1.1 kJ/mol):

- CC(C)[C@]1([Si](C)(C)C)C[C@@H]2CSCS[C@@]2(Cl)C1: 0.0
- CC(C)[C@]1([Si](C)(C)C)C[C@@H]2CSCS[C@]2(Cl)C1: 0.6
- CC(C)[C@]1([Si](C)(C)C)C[C@H]2CSCS[C@]2(Cl)C1: 4.8
- CC(C)[C@]1([Si](C)(C)C)C[C@H]2CSCS[C@@]2(Cl)C1: 5.9

C6H7BrO3 (±0.8 kJ/mol):

- O=C(O)CC(=O)/C=C/CBr: 0.0
- O=C(O)CC(=O)/C=C\CBr: 7.2

C13H15N7 (±4 kJ/mol):

- N#C[C@H](Nc1nnc2ccncc2n1)N1CCCCC1: 0.0
- Cc1nc(/N=N/c2cccnc2)c(NN)c2c1CCN2: 70.2

C15H13N3O5 (±1.4 kJ/mol):

- CCc1nc(C(=O)O)ccc1/C=C(\C(=O)C(N)=O)c1cocn1: 0.0
- CCc1nc(C(=O)O)ccc1/C=C(/C(=O)C(N)=O)c1cocn1: 0.0

C13H19FN4O3S (±1.3 kJ/mol):

- CS[C@H]1CCC[C@@]1(C)NC(=O)[C@@H](CO)c1nnnc(F)c1O: 0.0
- CS[C@H]1CCC[C@]1(C)NC(=O)[C@@H](CO)c1nnnc(F)c1O: 2.5
- CS[C@H]1CCC[C@]1(C)NC(=O)[C@H](CO)c1nnnc(F)c1O: 3.4
- CS[C@H]1CCC[C@@]1(C)NC(=O)[C@H](CO)c1nnnc(F)c1O: 9.3

C7H10FNO (±0.8 kJ/mol):

- O=C(CCF)/N=C/C1CC1: 0.0
- O=C(CCF)/N=C\C1CC1: 4.2

C9H15NO (±2 kJ/mol):

- C=C[C@@H]1CC[C@@H](C(N)=O)CC1: 0.0
- C=C[C@H]1CCC[C@@H](C(N)=O)C1: 0.0
- N#CC[C@@H]1CC[C@@H](CO)CC1: 29.4
- NC(=O)[C@H]1CC[C@H](C2CC2)C1: 46.9
- CO[C@@H]1CC[C@H](CC#N)CC1: 63.1
- CC/C=C/[C@H]1C[C@H]1NC(C)=O: 119.6
- CC(=O)C/C=C\[C@H]1C[C@@H]1CN: 172.6
- C#C[C@H]1CC[C@H](N)C[C@@H]1CO: 184.9